Conformers, calculated (isolated molecules, atoms numbered as in the SMILES, hydrogens last, machine-learned potential, ±0.1 kcal/mol)

**C=CCC(=O)Nc1cccc(CN)c1**

{"conformer": "1", "shape": "C1-C2-C3-C4 -112°; C2-C3-C4-O5 -149°; C3-C4-N6-C7 178°; C4-N6-C7-C8 2°; C10-C11-C12-N13 -145°", "energy_above_the_lowest_kcal_per_mol": 0.00}
{"conformer": "2", "shape": "C1-C2-C3-C4 -124°; C2-C3-C4-O5 -74°; C3-C4-N6-C7 -177°; C4-N6-C7-C8 -1°; C10-C11-C12-N13 -145°", "energy_above_the_lowest_kcal_per_mol": 1.12}
{"conformer": "3", "shape": "C1-C2-C3-C4 127°; C2-C3-C4-O5 70°; C3-C4-N6-C7 178°; C4-N6-C7-C8 5°; C10-C11-C12-N13 -146°", "energy_above_the_lowest_kcal_per_mol": 1.12}
{"conformer": "4", "shape": "C1-C2-C3-C4 128°; C2-C3-C4-O5 57°; C3-C4-N6-C7 -179°; C4-N6-C7-C8 -1°; C10-C11-C12-N13 -146°", "energy_above_the_lowest_kcal_per_mol": 1.13}
{"conformer": "5", "shape": "C1-C2-C3-C4 -123°; C2-C3-C4-O5 -80°; C3-C4-N6-C7 -176°; C4-N6-C7-C8 174°; C10-C11-C12-N13 -93°", "energy_above_the_lowest_kcal_per_mol": 1.34}

**C=CC[C@H](Cl)CC**

{"conformer": "1", "shape": "C1-C2-C3-C4 -117°; C2-C3-C4-Cl5 -64°; C3-C4-C6-C7 -176°", "energy_above_the_lowest_kcal_per_mol": 0.00}
{"conformer": "2", "shape": "C1-C2-C3-C4 119°; C2-C3-C4-Cl5 66°; C3-C4-C6-C7 -172°", "energy_above_the_lowest_kcal_per_mol": 0.17}
{"conformer": "3", "shape": "C1-C2-C3-C4 121°; C2-C3-C4-Cl5 67°; C3-C4-C6-C7 -61°", "energy_above_the_lowest_kcal_per_mol": 0.29}
{"conformer": "4", "shape": "C1-C2-C3-C4 -121°; C2-C3-C4-Cl5 -175°; C3-C4-C6-C7 57°", "energy_above_the_lowest_kcal_per_mol": 0.41}
{"conformer": "5", "shape": "C1-C2-C3-C4 109°; C2-C3-C4-Cl5 -173°; C3-C4-C6-C7 -177°", "energy_above_the_lowest_kcal_per_mol": 0.48}

**C=C[C@H](CO)S/C=C\c1ccccc1**

{"conformer": "1", "shape": "C1-C2-C3-C4 8°; C2-C3-C4-O5 174°; C3-C4-O5-H21 55°; C2-C3-S6-C7 62°; C3-S6-C7-C8 157°", "energy_above_the_lowest_kcal_per_mol": 0.00}
{"conformer": "2", "shape": "C1-C2-C3-C4 -117°; C2-C3-C4-O5 64°; C3-C4-O5-H21 -54°; C2-C3-S6-C7 -65°; C3-S6-C7-C8 -164°", "energy_above_the_lowest_kcal_per_mol": 0.90}
{"conformer": "3", "shape": "C1-C2-C3-C4 -123°; C2-C3-C4-O5 173°; C3-C4-O5-H21 52°; C2-C3-S6-C7 -75°; C3-S6-C7-C8 166°", "energy_above_the_lowest_kcal_per_mol": 0.96}
{"conformer": "4", "shape": "C1-C2-C3-C4 -128°; C2-C3-C4-O5 -60°; C3-C4-O5-H21 -58°; C2-C3-S6-C7 -170°; C3-S6-C7-C8 -159°", "energy_above_the_lowest_kcal_per_mol": 1.11}
{"conformer": "5", "shape": "C1-C2-C3-C4 9°; C2-C3-C4-O5 -66°; C3-C4-O5-H21 -52°; C2-C3-S6-C7 -161°; C3-S6-C7-C8 -159°", "energy_above_the_lowest_kcal_per_mol": 1.33}